# Proton affinities, computed (isolated molecules, 298.15 K, ±0.5 kcal/mol)

## N#CC1C=COC=C1

ion formed: atom | proton affinity (kcal/mol)
[NH+]#CC1C=COC=C1: N | 191.3
N#CC1C=C[OH+]C=C1: O | 165.6

## C#CCNC(=O)OCC(C)=O

C#CCNC(=[OH+])OCC(C)=O: O | 212.3

## OCN=CCCl

OC[NH+]=CCCl: N | 217.3
[OH2+]CN=CCCl: O | 183.2

## CSC(O)=CC(=O)CCCO

CSC(O)=CC(=[OH+])CCCO: O | 221.8
C[SH+]C(O)=CC(=O)CCCO: S | 191.5

## CC(=O)CNC(=O)c1cccc(CN)c1

CC(=O)CNC(=O)c1cccc(C[NH3+])c1: N | 224.2
CC(=O)CNC(=[OH+])c1cccc(CN)c1: O | 221.0

## CCC(=O)C=CO

CCC(=[OH+])C=CO: O | 202.5

## C(=Nc1ccccc1)C1CCCCCNC1

C(=Nc1ccccc1)C1CCCCC[NH2+]C1: N | 237.7
C(=[NH+]c1ccccc1)C1CCCCCNC1: N | 236.9

## CC(C)C1CC(C(F)(F)F)C(=O)O1

CC(C)C1CC(C(F)(F)F)C(=[OH+])O1: O | 196.8
CC(C)C1CC(C(F)(F)F)C(=O)[OH+]1: O | 178.4

## C#CCCCC(=O)O

C#CCCCC(O)=[OH+]: O | 200.1

## O=C(O)C1CCCC(C(=O)O)O1

O=C(O)C1CCCC(C(O)=[OH+])O1: O | 208.7
O=C(O)C1CCCC(C(=O)O)[OH+]1: O | 198.0